Bonds broken and formed (computed, isolated molecules, 298.15 K, bond dissociation enthalpies in kJ/mol, from a machine-learned potential, ±2 kJ/mol)

CC(=O)NCC=Cc1cccc(C(F)(F)F)c1 + hydrogen peroxide, OO → OC(F)(F)F + CC(=O)NCC=Cc1cccc(O)c1
Broken: C-C in CC(=O)NCC=Cc1cccc(C(F)(F)F)c1 462, O-O in hydrogen peroxide, OO 210
Formed: C-O in OC(F)(F)F 480, C-O in CC(=O)NCC=Cc1cccc(O)c1 468
ΔH = 672 - 948 = -276 kJ/mol

O=[N+]([O-])CCB(O)O + chloromethane, CCl → methane, C + O=[N+]([O-])C(Cl)CB(O)O
Broken: H-C in O=[N+]([O-])CCB(O)O 388, C-Cl in chloromethane, CCl 350
Formed: H-C in methane, C 438, C-Cl in O=[N+]([O-])C(Cl)CB(O)O 302
ΔH = 738 - 740 = -2 kJ/mol